# Calculated reaction enthalpies from bond strengths (gas phase, 298.15 K, bond dissociation enthalpies in kJ/mol, from a machine-learned potential, ±2 kJ/mol)

C#CCCCC(Cl)c1ccco1 + OO (hydrogen peroxide) → O (water) + C#CCC(O)CC(Cl)c1ccco1: ΔH -271.6 kJ/mol
  broken: H-C in C#CCCCC(Cl)c1ccco1 417.7, O-O in OO (hydrogen peroxide) 209.5
  formed: H-O in O (water) 496.4, C-O in C#CCC(O)CC(Cl)c1ccco1 402.4